Electron affinities of radicals, computed (gas phase, 298.15 K, ±0.5 kcal/mol)

radical: anion | electron affinity (kcal/mol)
c1cnc2c(c1)CCC[N]2: c1cnc2c(c1)CCC[N-]2 | 41.7